## Geometry, computed (isolated molecules, Å, at the energy minimum)

### Cc1nnc(C)c2c(C(=O)NC#N)n(C(=O)c3cnccn3)nc12, C14H10N8O2

34
Cc1nnc(C)c2c(C(=O)NC#N)n(C(=O)c3cnccn3)nc12
H -1.3196 1.6577 -3.3470
N 0.2136 0.2275 3.3166
H -5.9242 -0.4237 1.4578
C -4.4519 -1.9251 0.9816
C 0.5207 1.8716 -2.2933
N -3.1679 -2.2177 0.8025
C 1.3196 -0.6121 0.1379
H 2.5033 -1.8909 3.0002
O -0.3821 -2.5528 1.2505
H -5.1608 -2.7332 0.8657
N 2.8696 1.8464 -2.1959
N -4.0228 0.3729 1.4644
H 5.0219 1.0306 -1.3268
C 2.1678 -1.4542 1.0238
O 3.0207 -2.1934 0.6119
C -2.7359 0.0911 1.2637
H -0.4689 3.1990 -3.6081
C -2.3204 -1.1966 0.9319
C -0.8807 -1.5577 0.8049
N 1.6728 2.3280 -2.7011
N 1.9958 -1.2617 2.3971
N -0.5847 0.2600 -0.7564
C 1.0488 -0.4725 2.9196
C 1.6966 0.3453 -0.7886
C 4.2544 0.4736 -0.7988
H -2.0256 0.8955 1.3899
C 0.4802 0.8464 -1.3003
C 2.9126 0.9116 -1.2852
C -4.8747 -0.6393 1.3106
N -0.0496 -0.6154 0.1225
H 4.3508 0.6586 0.2723
C -0.7284 2.4419 -2.8750
H 4.3921 -0.5952 -0.9574
H -1.3435 2.8837 -2.0915

Rotational constants (GHz): 0.378, 0.200, 0.149

### OB(O)/C=C/OCc1nc(Cl)ns1, C5H6BClN2O3S

19
OB(O)/C=C/OCc1nc(Cl)ns1
C 3.1920 -0.8698 -3.1797
H -0.3058 -0.6316 -1.2593
B -2.4576 0.3647 2.2517
N 2.1226 -1.3184 -2.4647
H -1.3942 -0.9621 0.7312
C 1.7632 -0.3537 -1.6592
S 2.7459 1.0355 -1.8214
H -0.4060 1.8910 1.3377
H 0.7801 -1.2844 -0.0191
O 0.5635 0.7767 -0.0151
O -2.4262 1.6070 2.8296
O -3.3904 -0.5911 2.5472
C -0.4437 0.9126 0.8809
Cl 3.9065 -1.9085 -4.3309
H -4.0464 -0.3363 3.1961
C -1.3811 0.0119 1.2012
C 0.6206 -0.4523 -0.7086
H -3.1122 1.7769 3.4744
N 3.6689 0.3318 -2.9918

Rotational constants (GHz): 2.186, 0.189, 0.174

### NC(=O)C[C@H](CO)c1ccccc1, C10H13NO2

26
NC(=O)C[C@H](CO)c1ccccc1
H -0.1449 -0.0778 -2.8316
H -3.7039 -1.2240 1.4864
H 0.7624 2.6366 -0.9304
C 0.3651 1.6226 -0.9399
H 1.2969 1.0828 2.3522
C -1.9295 -0.0968 1.0637
H 2.0160 0.1442 1.0483
H -0.6067 1.6415 -1.4333
N 0.8444 0.0419 -2.7287
C -2.6807 -1.2647 1.1400
H -0.4149 1.9562 0.9919
H 2.7724 1.9756 0.1702
H -2.6913 -3.3918 0.8377
H -2.3750 0.8466 1.3531
H 1.4647 -0.5803 -3.2152
C -2.1138 -2.4804 0.7767
O 2.3599 2.1761 1.0207
C 0.1790 1.1692 0.5224
O 2.5487 0.7938 -1.4624
C -0.0465 -1.3470 0.2645
H -0.3435 -3.4591 0.0604
C 1.5099 1.0816 1.2837
C 1.3516 0.7856 -1.7182
H 0.9791 -1.3988 -0.0757
C -0.7941 -2.5169 0.3397
C -0.6054 -0.1169 0.6238

Rotational constants (GHz): 1.313, 0.558, 0.470

### CS[C@H]1CCC(=O)[C@H](C(=O)O)C1, C8H12O3S

24
CS[C@H]1CCC(=O)[C@H](C(=O)O)C1
H 2.3465 0.4887 0.2545
H 1.2049 -1.2938 -1.9450
C -0.8495 -0.4169 -0.3283
O -0.7342 -2.1826 2.7504
S 0.2719 2.0922 -0.8598
H -1.9361 2.2197 0.1336
C 1.1929 -1.1595 0.8708
H 0.0206 0.5131 1.3742
C -0.0011 0.3571 -1.3306
C -1.1344 -1.1196 2.0595
C 2.0799 -0.4931 -0.1454
C -0.1648 -0.5156 1.0458
H 1.9943 0.2606 -2.1663
H -1.9802 2.4582 -1.6344
H -0.5109 0.3628 -2.2955
H -1.3795 3.7422 -0.5740
H 0.1737 -2.4133 2.4621
O -2.2224 -0.6307 2.2123
H -1.8291 0.0331 -0.1876
C -1.4296 2.6660 -0.7189
H -1.0153 -1.4237 -0.7240
C 1.3622 -0.3135 -1.4895
H 2.9872 -1.0832 -0.2506
O 1.5531 -2.1484 1.4868

Rotational constants (GHz): 1.184, 0.646, 0.465

### CN(C)COc1cccnc1, C8H12N2O

23
CN(C)COc1cccnc1
N 1.2732 -1.2160 -2.9424
C 0.9190 -2.4968 -2.8945
H 0.0564 0.4341 2.8574
H -1.9836 2.6347 2.2859
H -0.2412 1.7233 -0.6727
C 0.2102 1.2707 0.2123
H 1.2354 0.6050 -1.9972
H -0.0554 -4.0956 -1.8360
C -1.7018 1.9622 1.4777
H 0.1044 2.1178 3.4131
H 1.4523 1.4616 2.4799
O -0.1523 -0.1265 0.2463
H -0.6964 -2.6093 0.0815
H -2.1247 2.3440 0.5500
H 1.2122 -3.1075 -3.7377
H 1.2980 1.3444 0.1570
N -0.2523 1.9307 1.3724
C 0.3697 1.4505 2.5953
C 0.9281 -0.4276 -1.9174
C -0.1467 -2.2357 -0.7706
H -2.1322 0.9749 1.6782
C 0.2175 -0.8905 -0.8092
C 0.2100 -3.0484 -1.8294

Rotational constants (GHz): 3.179, 0.531, 0.502

### C#CC[C@H]1O[C@H]1[C@H]1CO1, C7H8O2

17
C#CC[C@H]1O[C@H]1[C@H]1CO1
H -1.5130 0.4739 1.5173
H 1.7731 -1.1366 -1.5788
O 0.5157 1.4444 -1.0790
H 0.0805 -1.1619 -1.0863
H 2.2120 0.7723 -0.0117
C 1.2113 0.4662 -0.2990
H 1.9814 -3.2195 2.0947
C 1.4397 -1.8710 0.3558
C 0.0996 1.2298 0.2679
H -3.3797 1.1670 -0.0254
C -2.3688 1.1125 -0.4059
H 0.3499 2.0424 0.9445
C 1.7302 -2.5803 1.2858
C 1.0934 -0.9701 -0.7420
H -2.1271 1.7298 -1.2607
C -1.2804 0.7083 0.4839
O -1.8178 -0.2071 -0.4614

Rotational constants (GHz): 2.907, 1.155, 0.966